## Geometry, computed (isolated molecules, Å, at the energy minimum)

### C=CC[N@@]1C[C@@H]1Oc1ccccc1, C11H13NO

26
C11H13NO
H 0.77 -2.38 -4.16
C 0.20 1.08 2.46
H -0.82 0.91 2.84
O 0.25 -1.85 0.25
H 0.82 1.34 3.31
C 0.47 -1.72 -3.36
C -0.28 -0.03 -1.28
H -0.18 -1.26 3.50
H -0.01 -0.09 -4.67
H -1.22 -0.76 1.26
H -0.68 1.41 -2.81
H 0.87 -3.16 -1.80
C 0.15 -1.32 -1.01
C 0.03 -0.43 -3.64
H 1.22 -2.10 2.65
C 0.19 2.20 1.47
C -0.34 0.40 -2.60
H -0.84 3.75 0.48
C -0.89 2.94 1.19
C -0.18 -1.07 1.31
H -0.56 0.65 -0.48
C 0.53 -2.17 -2.05
H -1.84 2.74 1.67
C 0.43 -1.36 2.61
H 1.13 2.40 0.97
N 0.77 -0.13 1.88

Rotational constants (GHz): 1.313, 0.546, 0.401

### C=CC[N@@]1C[C@@H]1c1ccc(OC)cc1, C12H15NO

29
C12H15NO
C -0.40 -0.52 -1.79
H -4.27 2.40 -0.64
H -2.47 1.71 0.57
H 3.88 -0.12 2.01
H 0.99 -2.96 2.67
H -5.63 1.33 -1.05
C 2.65 -1.86 2.01
C -4.62 1.37 -0.65
H 3.88 -1.02 0.50
N 2.22 0.25 0.83
O -3.83 0.57 -1.50
H -2.24 -0.83 -2.86
H 2.11 -0.97 -0.95
H 2.22 2.06 -0.33
H 3.36 -2.57 2.40
H -4.63 0.99 0.37
C 3.24 -0.67 1.32
C 1.68 -0.09 -0.48
H -0.07 1.37 0.98
C -1.90 1.08 -0.10
C 0.23 0.10 -0.71
C -2.51 0.46 -1.18
C 2.62 1.06 -0.31
H 3.63 0.94 -0.68
H 0.60 -1.38 1.79
C -0.54 0.90 0.13
H 0.18 -1.16 -2.45
C 1.34 -2.08 2.16
C -1.75 -0.35 -2.03

Rotational constants (GHz): 1.582, 0.325, 0.310